## Computed heats of reaction (isolated molecules, 298.15 K, ±0.8 kcal/mol)

reaction: heat of reaction (kcal/mol), ΔG (kcal/mol)
CC(C)(C)C1CCc2cnccc21 + methane (C) ⇌ isobutane (CC(C)C) + CC1CCc2cnccc21: 3.4, 0.8
COCC(C)OC(=O)CC(F)F + methane (C) ⇌ ethane (CC) + COCCOC(=O)CC(F)F: 6.8, 5.8
O=C(O)c1ccc(Cc2ccccc2)s1 + chlorine (ClCl) ⇌ O=C(O)c1ccc(Cc2ccccc2Cl)s1 + hydrogen chloride (Cl): -29.8, -28.8